Bonds broken and formed, calculated (gas phase, 298.15 K, bond dissociation enthalpies in kcal/mol, ±0.6 kcal/mol):

NC(C(=O)OCCO)c1ccccc1 + Br -> NC(C(=O)OCBr)c1ccccc1 + CO
Broken: C-C in NC(C(=O)OCCO)c1ccccc1 88.1, Br-H in Br 87.2
Formed: C-Br in NC(C(=O)OCBr)c1ccccc1 68.4, C-H in CO 96.0
ΔH = 175.3 - 164.4 = 10.9 kcal/mol